Computed enthalpies of isomers (isolated molecules, 298.15 K, from a machine-learned potential, ±0.015 eV)

**C9H16ClN**

isomer: relative enthalpy (eV)
Cl[C@@H]1CC[C@@H]2CCCC[C@H]2N1: 0.000
Cl[C@@]12CCCC[C@H]1NCCC2: 0.152
Cl[C@@H]1CCC[C@@H]2CNCC[C@H]21: 0.271
CC(C)(C)CC[C@@H](Cl)CC#N: 0.546
Cl[C@@H]1CC[C@H]2CCN[C@H]2CC1: 0.640
C=C[C@@H](Cl)N/C=C/C(C)(C)C: 1.661
C=C[C@@H](N/C=C\CCl)C(C)C: 1.806
CN(/C=C/CCl)CC1CCC1: 2.317

**C10H12ClF5N2O5**

NC(=O)[C@@H]1O[C@H](O)[C@@H](C(F)F)[C@]1(Cl)C(=O)NC[C@H](O)C(F)(F)F: 0.000
NC(=O)[C@@H]1O[C@@H](O)[C@@H](C(F)F)[C@@]1(Cl)C(=O)NC[C@@H](O)C(F)(F)F: 0.127
NC(=O)[C@@H]1O[C@H](O)[C@@H](C(F)F)[C@@]1(Cl)C(=O)NC[C@H](O)C(F)(F)F: 0.136
NC(=O)[C@@H]1O[C@@H](O)[C@H](C(F)F)[C@]1(Cl)C(=O)NC[C@@H](O)C(F)(F)F: 0.335

**C16H17N**

C(=N\C1CCCC1)/c1cccc2ccccc12: 0.000
C(=N/C1CCCC1)/c1cccc2ccccc12: 0.210

**C19H34N2O3**

O[C@@H](C[C@@H]1CCOC[C@H]2OC[C@@H]12)[C@]12CCNCCC[C@@H]1CNCC2: 0.000
O[C@@H](C[C@@H]1CCOC[C@@H]2OC[C@H]12)[C@]12CCNCCC[C@@H]1CNCC2: 0.050
O[C@@H](C[C@@H]1CCOC[C@@H]2OC[C@H]12)[C@]12CCNCCC[C@H]1CNCC2: 0.120
O[C@@H](C[C@@H]1CCOC[C@H]2OC[C@H]12)[C@@]12CCNCCC[C@@H]1CNCC2: 0.171